Calculated proton affinities (isolated molecules, 298.15 K, from a machine-learned potential, ±2 kJ/mol)

CC(=O)NC(N)C(=O)NCCl:

| ion formed | atom | proton affinity (kJ/mol) |
| --- | --- | --- |
| CC(=O)NC(N)C(=[OH+])NCCl | O | 905.4 |
| CC(=O)NC([NH3+])C(=O)NCCl | N | 898.2 |
| CC(=[OH+])NC(N)C(=O)NCCl | O | 895.5 |

CC(=O)Nc1ccoc1:

| ion formed | atom | proton affinity (kJ/mol) |
| --- | --- | --- |
| CC(=[OH+])Nc1ccoc1 | O | 878.1 |

COC(=O)CC(=O)Nc1cccc(OC(C)=O)c1:

| ion formed | atom | proton affinity (kJ/mol) |
| --- | --- | --- |
| COC(=O)CC(=[OH+])Nc1cccc(OC(C)=O)c1 | O | 911.0 |
| COC(=O)CC(=O)Nc1cccc(OC(C)=[OH+])c1 | O | 882.9 |
| COC(=O)CC(=O)Nc1cccc([OH+]C(C)=O)c1 | O | 782.4 |

COC(=O)C1CCCC(N(C)C)C1:

| ion formed | atom | proton affinity (kJ/mol) |
| --- | --- | --- |
| COC(=O)C1CCCC([NH+](C)C)C1 | N | 976.8 |
| COC(=[OH+])C1CCCC(N(C)C)C1 | O | 861.0 |

CC(N)C(=O)OCN(C)C:

| ion formed | atom | proton affinity (kJ/mol) |
| --- | --- | --- |
| CC(N)C(=O)OC[NH+](C)C | N | 948.7 |
| CC([NH3+])C(=O)OCN(C)C | N | 924.8 |

CC(C)(C)c1ccc2nc(C3CC3)[nH]c2c1:

| ion formed | atom | proton affinity (kJ/mol) |
| --- | --- | --- |
| CC(C)(C)c1ccc2[nH+]c(C3CC3)[nH]c2c1 | N | 987.5 |

COC(=O)CC(O)C(N)=O:

| ion formed | atom | proton affinity (kJ/mol) |
| --- | --- | --- |
| COC(=O)CC(O)C(N)=[OH+] | O | 915.1 |
| COC(=[OH+])CC(O)C(N)=O | O | 862.7 |

CCc1ccnc(Cc2ccccc2)c1:

| ion formed | atom | proton affinity (kJ/mol) |
| --- | --- | --- |
| CCc1cc[nH+]c(Cc2ccccc2)c1 | N | 986.0 |